Geometry of C[Si](C)(C)[C@@]1(F)C[C@@H]2[C@H](NCC[C@@H]2C(=O)c2cnc[nH]2)O1, C14H22FN3O2Si, computed (isolated molecules, Å, at the energy minimum):

43
C14H22FN3O2Si
C -0.07 1.25 -0.71
H 1.35 -3.25 -2.97
H -2.76 -3.04 -1.81
C 0.05 2.45 0.24
F -1.05 -0.63 -2.66
H -0.27 -3.34 -3.66
C -2.08 1.74 2.44
H -2.22 -4.40 -0.83
C -0.31 -0.93 -1.50
H 2.95 1.18 -2.05
H -1.92 0.07 -0.45
O 1.55 1.91 2.05
H 1.70 -2.82 0.10
H -2.54 -2.84 -0.07
C 0.69 -3.21 0.24
C 1.29 0.67 -1.01
H -0.56 -0.42 0.59
C -2.13 -3.32 -0.97
H 2.95 2.41 0.02
N -0.46 1.22 3.80
C 2.37 2.73 -0.86
H 0.61 3.88 -1.25
N 2.08 1.61 -1.76
O 1.02 -0.53 -1.73
H 0.28 -2.76 1.15
H 2.97 3.46 -1.41
C 1.08 3.41 -0.39
H 0.46 1.09 4.17
H -2.68 2.06 1.61
C 0.40 2.02 1.64
C 0.33 -3.60 -2.79
N -2.66 1.30 3.60
H 1.34 4.19 0.33
Si -0.36 -2.82 -1.25
H -0.92 2.95 0.28
H 0.76 -4.28 0.40
H -0.44 1.64 -1.67
H 1.80 0.38 -0.08
C -1.65 1.00 4.39
H -1.74 0.62 5.40
C -0.84 -0.02 -0.39
C -0.71 1.70 2.54
H 0.35 -4.69 -2.71

Rotational constants (GHz): 0.375, 0.217, 0.162